Computed geometry (isolated molecules, Å, at the energy minimum):

19
C3H6BN5O3S
S -1.846 1.185 -0.348
O 0.936 0.916 0.016
H 0.875 3.266 -0.190
N -0.346 -1.103 0.044
H 0.139 -2.925 -0.563
H 2.572 3.601 0.016
N -3.844 -0.260 -0.431
O 2.021 -1.231 0.355
C -2.800 -1.110 -0.232
O 3.174 1.170 0.307
N -0.434 -2.519 0.167
H -0.002 -2.776 1.046
H 2.800 -0.654 0.408
H -2.969 -2.167 -0.147
N 1.813 2.952 -0.037
C -1.573 -0.492 -0.154
B 0.928 -0.474 0.145
N -3.519 0.977 -0.515
C 2.075 1.644 0.113
SMILES: NC(=O)OB(O)N(N)c1cnns1